Conformers, computed (isolated molecules, atoms numbered as in the SMILES, hydrogens last, ±0.004 eV):

C[S@](=O)[C@H](O)C[Si](C)(C)C:

conformer	shape	relative energy (eV)
1	C1-S2-C4-O5 69°; S2-C4-O5-H15 38°; S2-C4-C6-Si7 -179°; C4-C6-Si7-C8 161°; hydrogen bond O5-H···O3 2.04 Å	0.000
2	C1-S2-C4-O5 68°; S2-C4-O5-H15 40°; S2-C4-C6-Si7 -60°; C4-C6-Si7-C8 80°; hydrogen bond O5-H···O3 2.07 Å	0.039
3	C1-S2-C4-O5 -66°; S2-C4-O5-H15 -81°; S2-C4-C6-Si7 -177°; C4-C6-Si7-C8 46°	0.141
4	C1-S2-C4-O5 -64°; S2-C4-O5-H15 -88°; S2-C4-C6-Si7 -72°; C4-C6-Si7-C8 -28°	0.143

C[S@](=O)[C@@H](O)C[Si](C)(C)C:

conformer	shape	relative energy (eV)
1	C1-S2-C4-O5 70°; S2-C4-O5-H15 37°; S2-C4-C6-Si7 -172°; C4-C6-Si7-C8 -162°; hydrogen bond O5-H···O3 2.01 Å	0.000
2	C1-S2-C4-O5 157°; S2-C4-O5-H15 -44°; S2-C4-C6-Si7 -171°; C4-C6-Si7-C8 -162°; hydrogen bond O5-H···O3 2.14 Å	0.039
3	C1-S2-C4-O5 72°; S2-C4-O5-H15 38°; S2-C4-C6-Si7 -57°; C4-C6-Si7-C8 79°; hydrogen bond O5-H···O3 2.03 Å	0.045
4	C1-S2-C4-O5 164°; S2-C4-O5-H15 -49°; S2-C4-C6-Si7 -50°; C4-C6-Si7-C8 -39°; hydrogen bond O5-H···O3 2.25 Å	0.125

C[S@](=O)C[C@H](O)C(=O)O:

conformer	shape	relative energy (eV)
1	C1-S2-C4-C5 71°; S2-C4-C5-O6 -147°; C4-C5-O6-H16 -121°; C4-C5-C7-O8 118°; C5-C7-O9-H17 0°; hydrogen bond O6-H···O8 1.96 Å; hydrogen bond O9-H···O3 1.66 Å	0.000
2	C1-S2-C4-C5 164°; S2-C4-C5-O6 -70°; C4-C5-O6-H16 46°; C4-C5-C7-O8 -54°; C5-C7-O9-H17 -2°; hydrogen bond O6-H···O3 1.85 Å; hydrogen bond O9-H···O6 1.87 Å	0.025
3	C1-S2-C4-C5 66°; S2-C4-C5-O6 49°; C4-C5-O6-H16 -28°; C4-C5-C7-O8 -44°; C5-C7-O9-H17 -2°; hydrogen bond O6-H···O3 1.76 Å; hydrogen bond O9-H···O6 1.91 Å	0.046
4	C1-S2-C4-C5 103°; S2-C4-C5-O6 -58°; C4-C5-O6-H16 74°; C4-C5-C7-O8 -47°; C5-C7-O9-H17 -2°; hydrogen bond O6-H···O3 1.91 Å; hydrogen bond O9-H···O6 1.90 Å	0.094

17
C[S@](=O)C[C@H](O)C(=O)O conformer 1, 0.000 eV
C -0.3973 -1.3687 1.9717
S -0.4301 0.4020 1.7092
O -1.7388 0.6953 1.0347
C 0.8253 0.4964 0.4160
C 0.3719 -0.0796 -0.9339
O 1.4748 -0.6480 -1.5805
C -0.2325 1.0007 -1.8344
O 0.2892 1.2531 -2.8929
O -1.3128 1.6168 -1.4008
H -0.5498 -1.9001 1.0359
H 0.5559 -1.6344 2.4245
H -1.2100 -1.5845 2.6603
H 1.1019 1.5473 0.3345
H 1.6929 -0.0621 0.7658
H -0.4003 -0.8385 -0.7760
H 1.5412 -0.1737 -2.4242
H -1.5816 1.2779 -0.5101

17
C[S@](=O)C[C@H](O)C(=O)O conformer 2, 0.025 eV
C -1.0860 -2.5624 0.4160
S -0.1812 -1.5611 -0.7585
O 1.2719 -1.8085 -0.5045
C -0.5286 0.0371 0.0001
C 0.4533 1.0593 -0.5598
O 1.7704 0.8371 -0.1126
C 0.0232 2.4556 -0.1154
O -1.0821 2.8750 -0.3188
O 0.9682 3.1567 0.5078
H -2.1372 -2.2809 0.3859
H -0.6608 -2.4059 1.4051
H -0.9672 -3.5987 0.1115
H -0.3982 -0.0529 1.0798
H -1.5512 0.3251 -0.2422
H 0.4020 1.0541 -1.6548
H 1.9524 -0.1147 -0.2050
H 1.7511 2.5850 0.5654

17
C[S@](=O)C[C@H](O)C(=O)O conformer 3, 0.046 eV
C -0.9048 -0.3282 -1.7649
S 0.8408 0.0630 -1.6600
O 1.5315 -1.2120 -1.2780
C 0.8662 1.0961 -0.1754
C 0.5101 0.3981 1.1320
O 1.2068 -0.8091 1.3504
C -1.0017 0.1947 1.2733
O -1.8014 1.0521 1.0127
O -1.3422 -1.0089 1.7324
H -1.4902 0.5885 -1.7571
H -1.1901 -0.9795 -0.9423
H -1.0311 -0.8544 -2.7077
H 0.2029 1.9437 -0.3442
H 1.8955 1.4501 -0.1298
H 0.7756 1.0829 1.9420
H 1.4357 -1.1835 0.4753
H -0.5038 -1.4936 1.8416

17
C[S@](=O)C[C@H](O)C(=O)O conformer 4, 0.094 eV
C 1.8047 -1.6140 0.6278
S 0.2962 -1.8963 -0.3003
O 0.5760 -1.4386 -1.6981
C -0.6997 -0.5719 0.4820
C -0.7962 0.6063 -0.4756
O 0.4760 1.1054 -0.8381
C -1.5993 1.7303 0.1682
O -2.6412 1.5365 0.7294
O -1.0552 2.9419 0.0417
H 2.5588 -2.2727 0.2051
H 2.0970 -0.5713 0.5253
H 1.6255 -1.8702 1.6707
H -0.2276 -0.2799 1.4188
H -1.6925 -0.9658 0.6863
H -1.3444 0.2947 -1.3681
H 0.8352 0.4398 -1.4491
H -0.2131 2.8258 -0.4260

C[S@](=O)C[C@@H](O)C(=O)O:

conformer	shape	relative energy (eV)
1	C1-S2-C4-C5 166°; S2-C4-C5-O6 144°; C4-C5-O6-H16 126°; C4-C5-C7-O8 -123°; C5-C7-O9-H17 -1°; hydrogen bond O6-H···O8 1.94 Å; hydrogen bond O9-H···O3 1.65 Å	0.000
2	C1-S2-C4-C5 168°; S2-C4-C5-O6 -62°; C4-C5-O6-H16 32°; C4-C5-C7-O8 46°; C5-C7-O9-H17 2°; hydrogen bond O6-H···O3 1.82 Å; hydrogen bond O9-H···O6 1.94 Å	0.061
3	C1-S2-C4-C5 98°; S2-C4-C5-O6 -57°; C4-C5-O6-H16 75°; C4-C5-C7-O8 35°; C5-C7-O9-H17 -180°; hydrogen bond O6-H···O3 2.01 Å	0.162
4	C1-S2-C4-C5 161°; S2-C4-C5-O6 -70°; C4-C5-O6-H16 51°; C4-C5-C7-O8 47°; C5-C7-O9-H17 -179°; hydrogen bond O6-H···O3 1.92 Å	0.188
5	C1-S2-C4-C5 78°; S2-C4-C5-O6 71°; C4-C5-O6-H16 -59°; C4-C5-C7-O8 47°; C5-C7-O9-H17 -178°; hydrogen bond O6-H···O3 1.92 Å	0.189

17
C[S@](=O)C[C@@H](O)C(=O)O conformer 1, 0.000 eV
C -0.9809 -2.3211 -0.9924
S -0.8860 -0.5530 -1.2409
O 0.3887 -0.3038 -1.9910
C -0.5512 -0.1026 0.4705
C -0.0577 1.3484 0.5575
O -0.5542 1.9287 1.7289
C 1.4738 1.4356 0.5741
O 2.0227 1.9895 1.4951
O 2.1359 0.8931 -0.4270
H -1.8019 -2.5388 -0.3114
H -1.1704 -2.7714 -1.9630
H -0.0307 -2.6675 -0.5916
H -1.4971 -0.1716 1.0070
H 0.1644 -0.8077 0.8954
H -0.4122 1.9067 -0.3181
H 0.2284 2.2721 2.1881
H 1.5286 0.4633 -1.0811

17
C[S@](=O)C[C@@H](O)C(=O)O conformer 2, 0.061 eV
C 1.3640 0.3428 -2.3144
S 0.1838 0.7827 -1.0443
O 0.8611 1.7862 -0.1618
C 0.2734 -0.7660 -0.1204
C -0.4139 -0.6031 1.2311
O 0.1905 0.3683 2.0578
C -1.9129 -0.3328 1.0479
O -2.5912 -0.9652 0.2854
O -2.3903 0.6355 1.8267
H 0.9773 -0.5018 -2.8820
H 2.3150 0.1056 -1.8425
H 1.4676 1.2103 -2.9607
H 1.3266 -1.0060 0.0252
H -0.2288 -1.5379 -0.7013
H -0.3505 -1.5591 1.7545
H 0.5563 1.0606 1.4755
H -1.6281 0.9798 2.3233

17
C[S@](=O)C[C@@H](O)C(=O)O conformer 3, 0.162 eV
C 0.7242 -2.4119 -0.0307
S 0.1203 -1.1296 -1.1340
O 1.2147 -0.1144 -1.2368
C -1.1102 -0.4071 0.0070
C -0.5145 0.8267 0.6826
O 0.6725 0.5565 1.3739
C -0.4040 1.9591 -0.3329
O -1.2126 2.1377 -1.2072
O 0.6335 2.7685 -0.1027
H -0.0683 -3.1445 0.1151
H 1.5709 -2.8757 -0.5301
H 1.0236 -1.9645 0.9139
H -1.9789 -0.1257 -0.5831
H -1.3847 -1.1543 0.7482
H -1.2398 1.1754 1.4218
H 1.3498 0.4608 0.6882
H 0.6035 3.4431 -0.7930

17
C[S@](=O)C[C@@H](O)C(=O)O conformer 4, 0.188 eV
C 1.3027 2.3387 0.4814
S 0.6469 1.0093 -0.5235
O -0.6441 1.4962 -1.0943
C 0.1991 -0.0829 0.8469
C -0.8184 -1.1248 0.3703
O -2.0662 -0.5704 0.0924
C -0.2104 -1.9543 -0.7591
O 0.9006 -2.4176 -0.6932
O -1.0283 -2.1284 -1.7989
H 0.5120 2.7022 1.1344
H 2.1526 1.9694 1.0530
H 1.6227 3.1229 -0.1995
H 1.1144 -0.5586 1.1965
H -0.2587 0.5142 1.6346
H -0.9618 -1.8346 1.1878
H -1.9203 0.1881 -0.4937
H -0.5427 -2.6696 -2.4351